Calculated deprotonation enthalpies (isolated molecules, 298.15 K, machine-learned potential, ±0.6 kcal/mol)

**NCC(CB(O)O)Cc1ccccc1**

| ion formed | atom | deprotonation enthalpy (kcal/mol) |
| --- | --- | --- |
| NCC(CB([O-])O)Cc1ccccc1 | O | 353.3 |

**NCC(CB(O)O)c1ccncc1**

| ion formed | atom | deprotonation enthalpy (kcal/mol) |
| --- | --- | --- |
| NCC(CB([O-])O)c1ccncc1 | O | 347.9 |